**Computed bond dissociation enthalpy by substituent (gas phase, 298.15 K, ±0.5 kcal/mol)**

| substituent | molecule | product | bond dissociation enthalpy (kcal/mol) |
| --- | --- | --- | --- |
| H | CCC(Br)C(C)(C)C | [CH2]C + CC(C)(C)[CH]Br | 87.1 |
| 2-hydroxyethyl | CC(C)(C)C(Br)CCCCO | CC(C)(C)[CH]Br + [CH2]CCCO | 87.8 |
| methoxymethyl | COCCCC(Br)C(C)(C)C | [CH2]CCOC + CC(C)(C)[CH]Br | 88.4 |
| hydroxy | CC(C)(C)C(Br)CCO | CC(C)(C)[CH]Br + [CH2]CO | 88.5 |
| fluoro | CC(C)(C)C(Br)CCF | CC(C)(C)[CH]Br + [CH2]CF | 88.7 |
| 4-chlorophenyl | CC(C)(C)C(Br)CCc1ccc(Cl)cc1 | CC(C)(C)[CH]Br + [CH2]Cc1ccc(Cl)cc1 | 89.4 |